## Effects of one substituent (computed, isolated molecules, 298.15 K, ±0.02 eV)

### Bond dissociation enthalpy

substituent: molecule, product, bond dissociation enthalpy (eV)
- acetyl: CC(=O)N1CCCC1, CC(=O)N1C[CH]CC1 + [H], 4.291
- nitro: O=[N+]([O-])N1CCCC1, O=[N+]([O-])N1C[CH]CC1 + [H], 4.270
- methyl: CN1CCCC1, CN1C[CH]CC1 + [H], 4.234
- carbamoyl: NC(=O)N1CCCC1, NC(=O)N1C[CH]CC1 + [H], 4.285
- methoxycarbonyl: COC(=O)N1CCCC1, COC(=O)N1C[CH]CC1 + [H], 4.291
- carboxy: O=C(O)N1CCCC1, O=C(O)N1C[CH]CC1 + [H], 4.294
- chloro: ClN1CCCC1, ClN1C[CH]CC1 + [H], 4.247
- ethyl: CCN1CCCC1, CCN1C[CH]CC1 + [H], 4.226
- methylsulfonyl: CS(=O)(=O)N1CCCC1, CS(=O)(=O)N1C[CH]CC1 + [H], 4.257
- tert-butyl: CC(C)(C)N1CCCC1, CC(C)(C)N1C[CH]CC1 + [H], 4.214
- acetoxy: CC(=O)ON1CCCC1, CC(=O)ON1C[CH]CC1 + [H], 4.237
- methoxy: CON1CCCC1, CON1C[CH]CC1 + [H], 4.244
- cyano: N#CN1CCCC1, N#CN1C[CH]CC1 + [H], 4.257
- trifluoromethyl: FC(F)(F)N1CCCC1, FC(F)(F)N1C[CH]CC1 + [H], 4.224
- ethynyl: C#CN1CCCC1, C#CN1C[CH]CC1 + [H], 4.233
- acetamido: CC(=O)NN1CCCC1, CC(=O)NN1C[CH]CC1 + [H], 4.234
- aminomethyl: NCN1CCCC1, NCN1C[CH]CC1 + [H], 4.227
- hydroxy: ON1CCCC1, ON1C[CH]CC1 + [H], 4.243
- H: pyrrolidine (C1CCNC1), [CH]1CCNC1 + [H], 4.218
- amino: NN1CCCC1, NN1C[CH]CC1 + [H], 4.233
- formyl: O=CN1CCCC1, O=CN1C[CH]CC1 + [H], 4.281
- phenyl: c1ccc(N2CCCC2)cc1, [CH]1CCN(c2ccccc2)C1 + [H], 4.257
- vinyl: C=CN1CCCC1, C=CN1C[CH]CC1 + [H], 4.231
- cyclopropyl: C1CCN(C2CC2)C1, [CH]1CCN(C2CC2)C1 + [H], 4.230
- bromo: BrN1CCCC1, BrN1C[CH]CC1 + [H], 4.248
- dimethylamino: CN(C)N1CCCC1, CN(C)N1C[CH]CC1 + [H], 4.227
- mercapto: SN1CCCC1, SN1C[CH]CC1 + [H], 4.234
- hydroxymethyl: OCN1CCCC1, OCN1C[CH]CC1 + [H], 4.230
- fluoro: FN1CCCC1, FN1C[CH]CC1 + [H], 4.247
- benzyl: c1ccc(CN2CCCC2)cc1, [CH]1CCN(Cc2ccccc2)C1 + [H], 4.231
- isopropyl: CC(C)N1CCCC1, CC(C)N1C[CH]CC1 + [H], 4.218
- methylthio: CSN1CCCC1, CSN1C[CH]CC1 + [H], 4.184

### Deprotonation enthalpy

substituent: molecule, product, deprotonation enthalpy (eV)
- H: COC(=O)CCO, COC(=O)[CH-]CO, 15.844
- mercapto: COC(=O)CC(O)S, COC(=O)[CH-]C(O)S, 15.376
- 4-methylphenyl: COC(=O)CC(O)c1ccc(C)cc1, COC(=O)[CH-]C(O)c1ccc(C)cc1, 15.653
- methyl: COC(=O)CC(C)O, COC(=O)[CH-]C(C)O, 15.810
- carbamoyl: COC(=O)CC(O)C(N)=O, COC(=O)[CH-]C(O)C(N)=O, 15.387
- acetyl: COC(=O)CC(O)C(C)=O, COC(=O)[CH-]C(O)C(C)=O, 15.363
- propargyl: C#CCC(O)CC(=O)OC, C#CCC(O)[CH-]C(=O)OC, 15.673
- cyclobutyl: COC(=O)CC(O)C1CCC1, COC(=O)[CH-]C(O)C1CCC1, 15.741
- trimethylsilyl: COC(=O)CC(O)[Si](C)(C)C, COC(=O)[CH-]C(O)[Si](C)(C)C, 15.674
- 2-hydroxyethyl: COC(=O)CC(O)CCO, COC(=O)[CH-]C(O)CCO, 15.523

### Proton affinity

substituent: molecule, product, proton affinity (eV)
- acetyl: COC(=O)CNCC(C)=O, COC(=O)C[NH2+]CC(C)=O, 9.756
- vinyl: C=CCNCC(=O)OC, C=CC[NH2+]CC(=O)OC, 9.764
- carbamoyl: COC(=O)CNCC(N)=O, COC(=O)C[NH2+]CC(N)=O, 9.765
- carboxy: COC(=O)CNCC(=O)O, COC(=O)C[NH2+]CC(=O)O, 9.608
- methoxycarbonyl: COC(=O)CNCC(=O)OC, COC(=O)C[NH2+]CC(=O)OC, 9.751
- methyl: CCNCC(=O)OC, CC[NH2+]CC(=O)OC, 9.797
- phenyl: COC(=O)CNCc1ccccc1, COC(=O)C[NH2+]Cc1ccccc1, 9.879
- H: CNCC(=O)OC, C[NH2+]CC(=O)OC, 9.680
- fluoro: COC(=O)CNCF, COC(=O)C[NH2+]CF, 9.136
- methoxy: COCNCC(=O)OC, COC[NH2+]CC(=O)OC, 9.580
- bromo: COC(=O)CNCBr, COC(=O)C[NH2+]CBr, 9.118
- hydroxymethyl: COC(=O)CNCCO, COC(=O)C[NH2+]CCO, 9.856
- cyclopropyl: COC(=O)CNCC1CC1, COC(=O)C[NH2+]CC1CC1, 9.883
- ethyl: CCCNCC(=O)OC, CCC[NH2+]CC(=O)OC, 9.855
- mercapto: COC(=O)CNCS, COC(=O)C[NH2+]CS, 9.518
- formyl: COC(=O)CNCC=O, COC(=O)C[NH2+]CC=O, 9.577
- isopropyl: COC(=O)CNCC(C)C, COC(=O)C[NH2+]CC(C)C, 9.882
- chloro: COC(=O)CNCCl, COC(=O)C[NH2+]CCl, 9.147
- nitro: COC(=O)CNC[N+](=O)[O-], COC(=O)C[NH2+]C[N+](=O)[O-], 8.883
- methylthio: COC(=O)CNCSC, COC(=O)C[NH2+]CSC, 9.619
- trifluoromethyl: COC(=O)CNCC(F)(F)F, COC(=O)C[NH2+]CC(F)(F)F, 9.220
- ethynyl: C#CCNCC(=O)OC, C#CC[NH2+]CC(=O)OC, 9.613
- amino: COC(=O)CNCN, COC(=O)C[NH2+]CN, 9.846
- tert-butyl: COC(=O)CNCC(C)(C)C, COC(=O)C[NH2+]CC(C)(C)C, 9.924
- dimethylamino: COC(=O)CNCN(C)C, COC(=O)C[NH2+]CN(C)C, 9.814
- cyano: COC(=O)CNCC#N, COC(=O)C[NH2+]CC#N, 9.059
- hydroxy: COC(=O)CNCO, COC(=O)C[NH2+]CO, 9.552
- benzyl: COC(=O)CNCCc1ccccc1, COC(=O)C[NH2+]CCc1ccccc1, 10.010
- acetoxy: COC(=O)CNCOC(C)=O, COC(=O)C[NH2+]COC(C)=O, 9.634
- methylsulfonyl: COC(=O)CNCS(C)(=O)=O, COC(=O)C[NH2+]CS(C)(=O)=O, 9.279
- acetamido: COC(=O)CNCNC(C)=O, COC(=O)C[NH2+]CNC(C)=O, 9.871
- aminomethyl: COC(=O)CNCCN, COC(=O)C[NH2+]CCN, 10.101